Proton affinities (computed, gas phase, 298.15 K, ±2 kJ/mol)

CSc1cc(C#Cc2ccccc2)c[nH]1

ion formed: atom; proton affinity (kJ/mol)
- C[SH+]c1cc(C#Cc2ccccc2)c[nH]1: S; 828

C=CC(Cl)CC(C=C)C(=O)O

- C=CC(Cl)CC(C=C)C(O)=[OH+]: O; 837